## Calculated conformers (gas phase, atoms numbered as in the SMILES, hydrogens last, from a machine-learned potential, ±0.4 kJ/mol)

### O=C(N[C@@H]1CC[C@@H]2SC[C@@H]2[C@@H]1CC(F)F)c1conn1

| conformer | shape | ΔE (kJ/mol) |
| --- | --- | --- |
| 1 | O1-C2-N3-C4 -3°; C2-N3-C4-C5 -134°; C10-C11-C12-C13 58°; C11-C12-C13-F14 46°; O1-C2-C16-C17 1° | 0.0 |
| 2 | O1-C2-N3-C4 -4°; C2-N3-C4-C5 -135°; C10-C11-C12-C13 70°; C11-C12-C13-F14 174°; O1-C2-C16-C17 -1°; N3 on C4 axial; S8 on C7 equatorial; C9 on C10 axial; C12 on C11 equatorial | 1.0 |
| 3 | O1-C2-N3-C4 -6°; C2-N3-C4-C5 -138°; C10-C11-C12-C13 60°; C11-C12-C13-F14 -75°; O1-C2-C16-C17 0° | 5.5 |
| 4 | O1-C2-N3-C4 -6°; C2-N3-C4-C5 -136°; C10-C11-C12-C13 62°; C11-C12-C13-F14 58°; O1-C2-C16-C17 0° | 6.6 |
| 5 | O1-C2-N3-C4 6°; C2-N3-C4-C5 -163°; C10-C11-C12-C13 110°; C11-C12-C13-F14 60°; O1-C2-C16-C17 1° | 12.6 |

### O=C(N[C@@H]1CC[C@@H]2SC[C@@H]2[C@H]1CC(F)F)c1conn1

| conformer | shape | ΔE (kJ/mol) |
| --- | --- | --- |
| 1 | O1-C2-N3-C4 -4°; C2-N3-C4-C5 -131°; C10-C11-C12-C13 -63°; C11-C12-C13-F14 -51°; O1-C2-C16-C17 1° | 0.0 |
| 2 | O1-C2-N3-C4 -2°; C2-N3-C4-C5 63°; C10-C11-C12-C13 69°; C11-C12-C13-F14 69°; O1-C2-C16-C17 0° | 8.0 |
| 3 | O1-C2-N3-C4 -2°; C2-N3-C4-C5 -87°; C10-C11-C12-C13 77°; C11-C12-C13-F14 -53°; O1-C2-C16-C17 1° | 10.7 |
| 4 | O1-C2-N3-C4 -2°; C2-N3-C4-C5 -162°; C10-C11-C12-C13 -90°; C11-C12-C13-F14 180°; O1-C2-C16-C17 0°; N3 on C4 axial; S8 on C7 equatorial; C9 on C10 axial; C12 on C11 axial | 11.4 |
| 5 | O1-C2-N3-C4 1°; C2-N3-C4-C5 -157°; C10-C11-C12-C13 -151°; C11-C12-C13-F14 -171°; O1-C2-C16-C17 0° | 11.7 |

### O=C(N[C@@H]1CC[C@@H]2SC[C@H]2[C@H]1CC(F)F)c1conn1

| conformer | shape | ΔE (kJ/mol) |
| --- | --- | --- |
| 1 | O1-C2-N3-C4 1°; C2-N3-C4-C5 -75°; C10-C11-C12-C13 -86°; C11-C12-C13-F14 -65°; O1-C2-C16-C17 1°; N3 on C4 axial; S8 on C7 equatorial; C9 on C10 equatorial; C12 on C11 axial | 0.0 |
| 2 | O1-C2-N3-C4 -4°; C2-N3-C4-C5 -111°; C10-C11-C12-C13 177°; C11-C12-C13-F14 174°; O1-C2-C16-C17 -1° | 2.1 |
| 3 | O1-C2-N3-C4 0°; C2-N3-C4-C5 -132°; C10-C11-C12-C13 75°; C11-C12-C13-F14 -60°; O1-C2-C16-C17 1° | 8.2 |
| 4 | O1-C2-N3-C4 -5°; C2-N3-C4-C5 66°; C10-C11-C12-C13 -180°; C11-C12-C13-F14 48°; O1-C2-C16-C17 0° | 9.0 |
| 5 | O1-C2-N3-C4 3°; C2-N3-C4-C5 62°; C10-C11-C12-C13 -91°; C11-C12-C13-F14 178°; O1-C2-C16-C17 0° | 11.3 |

### O=C(O)COC(=O)NCBr

| conformer | shape | ΔE (kJ/mol) |
| --- | --- | --- |
| 1 | O1-C2-O3-H11 -1°; O1-C2-C4-O5 0°; C2-C4-O5-C6 76°; C4-O5-C6-O7 7°; O5-C6-N8-C9 -168° | 0.0 |
| 2 | O1-C2-O3-H11 3°; O1-C2-C4-O5 -171°; C2-C4-O5-C6 71°; C4-O5-C6-O7 2°; O5-C6-N8-C9 15° | 9.5 |
| 3 | O1-C2-O3-H11 0°; O1-C2-C4-O5 4°; C2-C4-O5-C6 -174°; C4-O5-C6-O7 1°; O5-C6-N8-C9 17° | 10.9 |
| 4 | O1-C2-O3-H11 -175°; O1-C2-C4-O5 -122°; C2-C4-O5-C6 -83°; C4-O5-C6-O7 9°; O5-C6-N8-C9 14°; hydrogen bond O3-H···O7 1.79 Å | 12.4 |
| 5 | O1-C2-O3-H11 174°; O1-C2-C4-O5 124°; C2-C4-O5-C6 83°; C4-O5-C6-O7 -10°; O5-C6-N8-C9 11°; hydrogen bond O3-H···O7 1.79 Å | 14.3 |

### C(=N/c1ccccc1)/[C@@]12CCC[C@@H]1C2

| conformer | shape | ΔE (kJ/mol) |
| --- | --- | --- |
| 1 | C1-N2-C3-C4 -113°; N2-C1-C9-C10 18° | 0.0 |
| 2 | C1-N2-C3-C4 -58°; N2-C1-C9-C10 119° | 3.8 |
| 3 | C1-N2-C3-C4 64°; N2-C1-C9-C10 -110° | 5.6 |

### C=C[C@@H](OC(C)=O)S/C=C\c1ccccc1

| conformer | shape | ΔE (kJ/mol) |
| --- | --- | --- |
| 1 | C1-C2-C3-O4 -2°; C2-C3-O4-C5 -153°; C3-O4-C5-C6 -175°; C2-C3-S8-C9 -56°; C3-S8-C9-C10 174° | 0.0 |
| 2 | C1-C2-C3-O4 -1°; C2-C3-O4-C5 -153°; C3-O4-C5-C6 -175°; C2-C3-S8-C9 -56°; C3-S8-C9-C10 167° | 0.1 |
| 3 | C1-C2-C3-O4 -7°; C2-C3-O4-C5 -143°; C3-O4-C5-C6 -179°; C2-C3-S8-C9 151°; C3-S8-C9-C10 -171° | 1.6 |
| 4 | C1-C2-C3-O4 128°; C2-C3-O4-C5 -135°; C3-O4-C5-C6 -178°; C2-C3-S8-C9 172°; C3-S8-C9-C10 159° | 3.6 |
| 5 | C1-C2-C3-O4 -4°; C2-C3-O4-C5 -132°; C3-O4-C5-C6 -178°; C2-C3-S8-C9 161°; C3-S8-C9-C10 87° | 7.2 |